A distorted molecule, calculated forces (kJ/mol/nm, ±9) and positions (nm). Atoms in the order of the SMILES, hydrogens last

COCCSCS:

Energy above the relaxed shape: 464.5 kJ/mol

17
forces, positions
C -10971 3650 3022 -0.2385 0.0255 0.0100
O 9360 632 -2382 -0.1194 0.0076 -0.0081
C 1362 -331 -1472 -0.0669 -0.1146 0.0276
C -4056 6836 -2590 0.0847 -0.1276 0.0025
S 1122 2121 975 0.1768 -0.0185 0.1011
C -5189 -4965 -1134 0.1767 0.1661 0.0064
S -13446 4343 -4788 0.2509 0.1371 -0.1465
H 607 -152 -1373 -0.2723 0.0263 0.1238
H 511 346 -229 -0.3111 -0.0483 -0.0335
H 960 -2669 323 -0.2757 0.1383 -0.0215
H -621 -1650 -899 -0.1211 -0.1833 -0.0298
H -412 -688 3076 -0.0908 -0.1281 0.1254
H 2184 -6361 1136 0.1208 -0.2143 0.0159
H 125 -113 260 0.1002 -0.1018 -0.1040
H 1731 2410 2599 0.2274 0.2112 0.0788
H 3577 254 -40 0.0531 0.1780 -0.0004
H 13151 -3664 3516 0.3524 0.1086 -0.1264

Bond to hydrogen, length, relaxed length, force on H away from its neighbour:
C1–H8 0.1187 0.1094 -1490
C1–H9 0.1123 0.1094 -469
C1–H10 0.1229 0.1086 -2823
C3–H11 0.1047 0.1098 1898
C3–H12 0.1016 0.1097 3150
C4–H13 0.0949 0.1090 6805
C4–H14 0.1107 0.1091 -259
C6–H15 0.0992 0.1087 3876
C6–H16 0.1244 0.1086 -3529
S7–H17 0.1073 0.1337 14069